# Calculated bond dissociation enthalpy by substituent (gas phase, 298.15 K, from a machine-learned potential, ±0.02 eV)

{"substituent": "acetoxy", "molecule": "CC(=O)Oc1nc(N)cs1", "product": "CC(=O)Oc1nc(N)[c]s1 + [H]", "bond_dissociation_enthalpy_ev": 4.890}
{"substituent": "acetamido", "molecule": "CC(=O)Nc1nc(N)cs1", "product": "CC(=O)Nc1nc(N)[c]s1 + [H]", "bond_dissociation_enthalpy_ev": 4.925}
{"substituent": "amino", "molecule": "Nc1csc(N)n1", "product": "Nc1[c]sc(N)n1 + [H]", "bond_dissociation_enthalpy_ev": 4.742}
{"substituent": "methyl", "molecule": "Cc1nc(N)cs1", "product": "Cc1nc(N)[c]s1 + [H]", "bond_dissociation_enthalpy_ev": 5.164}
{"substituent": "nitro", "molecule": "Nc1csc([N+](=O)[O-])n1", "product": "Nc1[c]sc([N+](=O)[O-])n1 + [H]", "bond_dissociation_enthalpy_ev": 5.161}
{"substituent": "tert-butyl", "molecule": "CC(C)(C)c1nc(N)cs1", "product": "CC(C)(C)c1nc(N)[c]s1 + [H]", "bond_dissociation_enthalpy_ev": 5.166}
{"substituent": "carboxy", "molecule": "Nc1csc(C(=O)O)n1", "product": "Nc1[c]sc(C(=O)O)n1 + [H]", "bond_dissociation_enthalpy_ev": 5.181}
{"substituent": "H", "molecule": "Nc1cscn1", "product": "Nc1[c]scn1 + [H]", "bond_dissociation_enthalpy_ev": 5.040}
{"substituent": "ethynyl", "molecule": "C#Cc1nc(N)cs1", "product": "C#Cc1nc(N)[c]s1 + [H]", "bond_dissociation_enthalpy_ev": 4.957}
{"substituent": "methylthio", "molecule": "CSc1nc(N)cs1", "product": "CSc1nc(N)[c]s1 + [H]", "bond_dissociation_enthalpy_ev": 4.831}
{"substituent": "methoxycarbonyl", "molecule": "COC(=O)c1nc(N)cs1", "product": "COC(=O)c1nc(N)[c]s1 + [H]", "bond_dissociation_enthalpy_ev": 5.160}
{"substituent": "cyclopropyl", "molecule": "Nc1csc(C2CC2)n1", "product": "Nc1[c]sc(C2CC2)n1 + [H]", "bond_dissociation_enthalpy_ev": 4.940}
{"substituent": "benzyl", "molecule": "Nc1csc(Cc2ccccc2)n1", "product": "Nc1[c]sc(Cc2ccccc2)n1 + [H]", "bond_dissociation_enthalpy_ev": 4.984}
{"substituent": "isopropyl", "molecule": "CC(C)c1nc(N)cs1", "product": "CC(C)c1nc(N)[c]s1 + [H]", "bond_dissociation_enthalpy_ev": 5.170}
{"substituent": "methoxy", "molecule": "COc1nc(N)cs1", "product": "COc1nc(N)[c]s1 + [H]", "bond_dissociation_enthalpy_ev": 4.838}
{"substituent": "mercapto", "molecule": "Nc1csc(S)n1", "product": "Nc1[c]sc(S)n1 + [H]", "bond_dissociation_enthalpy_ev": 4.852}
{"substituent": "aminomethyl", "molecule": "NCc1nc(N)cs1", "product": "NCc1nc(N)[c]s1 + [H]", "bond_dissociation_enthalpy_ev": 4.994}
{"substituent": "vinyl", "molecule": "C=Cc1nc(N)cs1", "product": "C=Cc1nc(N)[c]s1 + [H]", "bond_dissociation_enthalpy_ev": 4.925}
{"substituent": "hydroxy", "molecule": "Nc1csc(O)n1", "product": "Nc1[c]sc(O)n1 + [H]", "bond_dissociation_enthalpy_ev": 4.867}
{"substituent": "trifluoromethyl", "molecule": "Nc1csc(C(F)(F)F)n1", "product": "Nc1[c]sc(C(F)(F)F)n1 + [H]", "bond_dissociation_enthalpy_ev": 5.182}

{"substituent": "cyclopropyl", "molecule": "OCCCCC1CC1", "product": "[CH2]CCO + [CH2]C1CC1", "bond_dissociation_enthalpy_ev": 3.735}
{"substituent": "acetamido", "molecule": "CC(=O)NCCCCO", "product": "[CH2]NC(C)=O + [CH2]CCO", "bond_dissociation_enthalpy_ev": 3.761}
{"substituent": "2-oxopropyl", "molecule": "CC(=O)CCCCCO", "product": "[CH2]CC(C)=O + [CH2]CCO", "bond_dissociation_enthalpy_ev": 3.931}
{"substituent": "formyl", "molecule": "O=CCCCCO", "product": "[CH2]C=O + [CH2]CCO", "bond_dissociation_enthalpy_ev": 3.592}
{"substituent": "isopropyl", "molecule": "CC(C)CCCCO", "product": "[CH2]C(C)C + [CH2]CCO", "bond_dissociation_enthalpy_ev": 3.846}
{"substituent": "acetyl", "molecule": "CC(=O)CCCCO", "product": "[CH2]C(C)=O + [CH2]CCO", "bond_dissociation_enthalpy_ev": 3.742}
{"substituent": "fluoro", "molecule": "OCCCCF", "product": "[CH2]CCO + [CH2]F", "bond_dissociation_enthalpy_ev": 4.006}
{"substituent": "H", "molecule": "CCCCO (1-butanol)", "product": "[CH3] + [CH2]CCO", "bond_dissociation_enthalpy_ev": 3.877}
{"substituent": "ethyl", "molecule": "CCCCCCO", "product": "[CH2]CC + [CH2]CCO", "bond_dissociation_enthalpy_ev": 3.852}
{"substituent": "aminomethyl", "molecule": "NCCCCCO", "product": "[CH2]CN + [CH2]CCO", "bond_dissociation_enthalpy_ev": 3.931}
{"substituent": "chloro", "molecule": "OCCCCCl", "product": "[CH2]CCO + [CH2]Cl", "bond_dissociation_enthalpy_ev": 3.865}
{"substituent": "methyl", "molecule": "CCCCCO", "product": "[CH2]C + [CH2]CCO", "bond_dissociation_enthalpy_ev": 3.831}
{"substituent": "dimethylphosphino", "molecule": "CP(C)CCCCO", "product": "[CH2]P(C)C + [CH2]CCO", "bond_dissociation_enthalpy_ev": 3.625}
{"substituent": "carboxy", "molecule": "O=C(O)CCCCO", "product": "[CH2]C(=O)O + [CH2]CCO", "bond_dissociation_enthalpy_ev": 3.821}
{"substituent": "chloromethyl", "molecule": "OCCCCCCl", "product": "[CH2]CCO + [CH2]CCl", "bond_dissociation_enthalpy_ev": 3.868}
{"substituent": "hydroxymethyl", "molecule": "OCCCCCO", "product": "[CH2]CO + [CH2]CCO", "bond_dissociation_enthalpy_ev": 3.897}

{"substituent": "vinyl", "molecule": "C=CCSCC(=O)OC", "product": "C=C[CH]SCC(=O)OC + [H]", "bond_dissociation_enthalpy_ev": 3.637}
{"substituent": "dimethylamino", "molecule": "COC(=O)CSCN(C)C", "product": "COC(=O)CS[CH]N(C)C + [H]", "bond_dissociation_enthalpy_ev": 3.880}
{"substituent": "carboxy", "molecule": "COC(=O)CSCC(=O)O", "product": "COC(=O)CS[CH]C(=O)O + [H]", "bond_dissociation_enthalpy_ev": 3.769}
{"substituent": "benzyl", "molecule": "COC(=O)CSCCc1ccccc1", "product": "COC(=O)CS[CH]Cc1ccccc1 + [H]", "bond_dissociation_enthalpy_ev": 4.024}
{"substituent": "amino", "molecule": "COC(=O)CSCN", "product": "COC(=O)CS[CH]N + [H]", "bond_dissociation_enthalpy_ev": 3.894}
{"substituent": "acetyl", "molecule": "COC(=O)CSCC(C)=O", "product": "COC(=O)CS[CH]C(C)=O + [H]", "bond_dissociation_enthalpy_ev": 3.675}
{"substituent": "acetamido", "molecule": "COC(=O)CSCNC(C)=O", "product": "COC(=O)CS[CH]NC(C)=O + [H]", "bond_dissociation_enthalpy_ev": 3.845}
{"substituent": "hydroxymethyl", "molecule": "COC(=O)CSCCO", "product": "COC(=O)CS[CH]CO + [H]", "bond_dissociation_enthalpy_ev": 4.093}
{"substituent": "methylsulfonyl", "molecule": "COC(=O)CSCS(C)(=O)=O", "product": "COC(=O)CS[CH]S(C)(=O)=O + [H]", "bond_dissociation_enthalpy_ev": 4.023}
{"substituent": "methoxycarbonyl", "molecule": "COC(=O)CSCC(=O)OC", "product": "COC(=O)[CH]SCC(=O)OC + [H]", "bond_dissociation_enthalpy_ev": 3.810}
{"substituent": "ethyl", "molecule": "CCCSCC(=O)OC", "product": "CC[CH]SCC(=O)OC + [H]", "bond_dissociation_enthalpy_ev": 4.081}
{"substituent": "trifluoromethyl", "molecule": "COC(=O)CSCC(F)(F)F", "product": "COC(=O)CS[CH]C(F)(F)F + [H]", "bond_dissociation_enthalpy_ev": 4.144}
{"substituent": "carbamoyl", "molecule": "COC(=O)CSCC(N)=O", "product": "COC(=O)CS[CH]C(N)=O + [H]", "bond_dissociation_enthalpy_ev": 3.988}
{"substituent": "chloro", "molecule": "COC(=O)CSCCl", "product": "COC(=O)CS[CH]Cl + [H]", "bond_dissociation_enthalpy_ev": 4.080}
{"substituent": "methoxy", "molecule": "COCSCC(=O)OC", "product": "CO[CH]SCC(=O)OC + [H]", "bond_dissociation_enthalpy_ev": 4.080}
{"substituent": "tert-butyl", "molecule": "COC(=O)CSCC(C)(C)C", "product": "COC(=O)CS[CH]C(C)(C)C + [H]", "bond_dissociation_enthalpy_ev": 4.086}
{"substituent": "cyano", "molecule": "COC(=O)CSCC#N", "product": "COC(=O)CS[CH]C#N + [H]", "bond_dissociation_enthalpy_ev": 3.741}
{"substituent": "cyclopropyl", "molecule": "COC(=O)CSCC1CC1", "product": "COC(=O)CS[CH]C1CC1 + [H]", "bond_dissociation_enthalpy_ev": 4.014}
{"substituent": "formyl", "molecule": "COC(=O)CSCC=O", "product": "COC(=O)CS[CH]C=O + [H]", "bond_dissociation_enthalpy_ev": 3.608}
{"substituent": "bromo", "molecule": "COC(=O)CSCBr", "product": "COC(=O)CS[CH]Br + [H]", "bond_dissociation_enthalpy_ev": 4.110}